Effects of one substituent (calculated, isolated molecules, 298.15 K, ±3 kJ/mol)

**Bond dissociation enthalpy**

substituent: molecule | product | bond dissociation enthalpy (kJ/mol)
dihydroxyboryl: O=C(COC(F)(F)F)OC(=O)CB(O)O | O=C([CH]OC(F)(F)F)OC(=O)CB(O)O + [H] | 377.5
difluoromethyl: O=C(COC(F)(F)F)OC(=O)CC(F)F | O=C([CH]OC(F)(F)F)OC(=O)CC(F)F + [H] | 383.5
carbamoyl: NC(=O)CC(=O)OC(=O)COC(F)(F)F | NC(=O)CC(=O)OC(=O)[CH]OC(F)(F)F + [H] | 386.6
cyclobutyl: O=C(COC(F)(F)F)OC(=O)CC1CCC1 | O=C([CH]OC(F)(F)F)OC(=O)CC1CCC1 + [H] | 386.7
methoxymethyl: COCCC(=O)OC(=O)COC(F)(F)F | COCCC(=O)OC(=O)[CH]OC(F)(F)F + [H] | 387.9

substituent: molecule | product | bond dissociation enthalpy (kJ/mol)
ethyl: CCc1cccc(C(=O)OCc2ccccc2)c1 | CCc1cc[c]c(C(=O)OCc2ccccc2)c1 + [H] | 476.4
formyl: O=Cc1cccc(C(=O)OCc2ccccc2)c1 | O=Cc1cc[c]c(C(=O)OCc2ccccc2)c1 + [H] | 476.4
hydroxymethyl: O=C(OCc1ccccc1)c1cccc(CO)c1 | O=C(OCc1ccccc1)c1[c]ccc(CO)c1 + [H] | 476.5
methylthio: CSc1cccc(C(=O)OCc2ccccc2)c1 | CSc1cc[c]c(C(=O)OCc2ccccc2)c1 + [H] | 478.5
hydroxy: O=C(OCc1ccccc1)c1cccc(O)c1 | O=C(OCc1ccccc1)c1[c]ccc(O)c1 + [H] | 479.7

**Deprotonation enthalpy**

substituent: molecule | product | deprotonation enthalpy (kJ/mol)
formyl: CC(=O)CNC(=O)c1cccc(C=O)c1 | CC(=O)C[N-]C(=O)c1cccc(C=O)c1 | 1419.6
carbamoyl: CC(=O)CNC(=O)c1cccc(C(N)=O)c1 | CC(=O)C[N-]C(=O)c1cccc(C(N)=O)c1 | 1423.4
acetyl: CC(=O)CNC(=O)c1cccc(C(C)=O)c1 | CC(=O)C[N-]C(=O)c1cccc(C(C)=O)c1 | 1424.0
carboxy: CC(=O)CNC(=O)c1cccc(C(=O)O)c1 | CC(=O)C[N-]C(=O)c1cccc(C(=O)O)c1 | 1428.1
acetamido: CC(=O)CNC(=O)c1cccc(NC(C)=O)c1 | CC(=O)C[N-]C(=O)c1cccc(NC(C)=O)c1 | 1435.4